Computed tautomeric equilibria (isolated molecules, 298.15 K, ±2 kJ/mol)

tautomer A: tautomer B | ΔH (A to B) (kJ/mol) | ΔG (A to B) (kJ/mol) | B at equilibrium (%)
COC1CC([N+](=O)[O-])CCC1=O: COC1=C(O)CCC([N+](=O)[O-])C1 | 25 | 25 | <1
COC1CC([N+](=O)[O-])CCC1=O: COC1CC(=[N+]([O-])O)CCC1=O | 52 | 53 | <1
COC1CC([N+](=O)[O-])CCC1=O: COC1CC(=[N+]([O-])O)CC=C1O | 78 | 79 | <1
COC1CC([N+](=O)[O-])CCC1=O: COC1=C(O)CCC(=[N+]([O-])O)C1 | 74 | 73 | <1